Conformers (computed, isolated molecules, atoms numbered as in the SMILES, hydrogens last, machine-learned potential, ±0.1 kcal/mol)

N#Cc1ccc(/C=C\C=C/C(=O)O)cc1

{"conformer": "1", "shape": "C5-C6-C7-C8 -41°; C7-C8-C9-C10 172°; C9-C10-C11-O12 -1°; C10-C11-O13-H22 180°", "relative_energy_kcal_per_mol": 0.00}
{"conformer": "2", "shape": "C5-C6-C7-C8 41°; C7-C8-C9-C10 -172°; C9-C10-C11-O12 -178°; C10-C11-O13-H22 180°", "relative_energy_kcal_per_mol": 1.53}
{"conformer": "3", "shape": "C5-C6-C7-C8 -43°; C7-C8-C9-C10 -52°; C9-C10-C11-O12 -10°; C10-C11-O13-H22 180°", "relative_energy_kcal_per_mol": 5.12}

N#Cc1ccc(/C=C\C=C\C(=O)O)cc1

{"conformer": "1", "shape": "C5-C6-C7-C8 39°; C7-C8-C9-C10 -175°; C9-C10-C11-O12 -2°; C10-C11-O13-H22 180°", "relative_energy_kcal_per_mol": 0.00}
{"conformer": "2", "shape": "C5-C6-C7-C8 41°; C7-C8-C9-C10 -175°; C9-C10-C11-O12 178°; C10-C11-O13-H22 180°", "relative_energy_kcal_per_mol": 0.37}
{"conformer": "3", "shape": "C5-C6-C7-C8 -138°; C7-C8-C9-C10 40°; C9-C10-C11-O12 0°; C10-C11-O13-H22 -180°", "relative_energy_kcal_per_mol": 3.94}
{"conformer": "4", "shape": "C5-C6-C7-C8 139°; C7-C8-C9-C10 -40°; C9-C10-C11-O12 -180°; C10-C11-O13-H22 180°", "relative_energy_kcal_per_mol": 4.49}
{"conformer": "5", "shape": "C5-C6-C7-C8 143°; C7-C8-C9-C10 175°; C9-C10-C11-O12 3°; C10-C11-O13-H22 1°", "relative_energy_kcal_per_mol": 5.55}

N#Cc1ccc(/C=C/C=C/C(N)=O)cc1

{"conformer": "1", "shape": "C5-C6-C7-C8 4°; C7-C8-C9-C10 -180°; C9-C10-C11-N12 -180°; C10-C11-N12-H22 7°", "relative_energy_kcal_per_mol": 0.00}
{"conformer": "2", "shape": "C5-C6-C7-C8 1°; C7-C8-C9-C10 179°; C9-C10-C11-N12 -20°; C10-C11-N12-H22 -25°", "relative_energy_kcal_per_mol": 1.65}
{"conformer": "3", "shape": "C5-C6-C7-C8 -168°; C7-C8-C9-C10 30°; C9-C10-C11-N12 180°; C10-C11-N12-H22 -180°", "relative_energy_kcal_per_mol": 3.34}
{"conformer": "4", "shape": "C5-C6-C7-C8 11°; C7-C8-C9-C10 29°; C9-C10-C11-N12 -23°; C10-C11-N12-H22 -172°", "relative_energy_kcal_per_mol": 4.86}

N#Cc1ccc(/C=C\C=C/C(N)=O)cc1

{"conformer": "1", "shape": "C5-C6-C7-C8 141°; C7-C8-C9-C10 174°; C9-C10-C11-N12 174°; C10-C11-N12-H22 -175°", "relative_energy_kcal_per_mol": 0.00}
{"conformer": "2", "shape": "C5-C6-C7-C8 145°; C7-C8-C9-C10 168°; C9-C10-C11-N12 -36°; C10-C11-N12-H22 -170°", "relative_energy_kcal_per_mol": 1.91}
{"conformer": "3", "shape": "C5-C6-C7-C8 -52°; C7-C8-C9-C10 -49°; C9-C10-C11-N12 144°; C10-C11-N12-H22 -18°", "relative_energy_kcal_per_mol": 4.62}
{"conformer": "4", "shape": "C5-C6-C7-C8 -153°; C7-C8-C9-C10 49°; C9-C10-C11-N12 39°; C10-C11-N12-H22 -16°", "relative_energy_kcal_per_mol": 4.80}

N#Cc1ccc(/C=C/C=C/C2CC2)cc1

{"conformer": "1", "shape": "C5-C6-C7-C8 3°; C7-C8-C9-C10 -180°; C9-C10-C11-C12 87°", "relative_energy_kcal_per_mol": 0.00}
{"conformer": "2", "shape": "C5-C6-C7-C8 168°; C7-C8-C9-C10 -31°; C9-C10-C11-C12 -17°", "relative_energy_kcal_per_mol": 3.09}

N#Cc1ccc(/C=C/C=C\C2CC2)cc1

{"conformer": "1", "shape": "C5-C6-C7-C8 -173°; C7-C8-C9-C10 -179°; C9-C10-C11-C12 -148°", "relative_energy_kcal_per_mol": 0.00}
{"conformer": "2", "shape": "C5-C6-C7-C8 3°; C7-C8-C9-C10 179°; C9-C10-C11-C12 36°", "relative_energy_kcal_per_mol": 1.07}
{"conformer": "3", "shape": "C5-C6-C7-C8 165°; C7-C8-C9-C10 -38°; C9-C10-C11-C12 134°", "relative_energy_kcal_per_mol": 1.25}